## Enthalpies of isomers, calculated (isolated molecules, 298.15 K, ±0.012 eV)

### C21H21NO2

| isomer | ΔH relative to the lowest isomer listed (eV) |
| --- | --- |
| C#Cc1c(CO[C@H]2CCC[C@@H](OC)C2)ccc2cc(C#N)ccc12 | 0.047 |
| C#Cc1c(CO[C@H]2CCC[C@H](OC)C2)ccc2cc(C#N)ccc12 | 0.000 |

### C10H17N

| isomer | ΔH relative to the lowest isomer listed (eV) |
| --- | --- |
| CC(C)(C)[C@@H]1C=C[C@H](N)C=C1 | 0.011 |
| CC(C)(C)[C@@H]1C=C[C@@H](N)C=C1 | 0.000 |